# Bonds broken and formed, calculated (isolated molecules, 298.15 K, bond dissociation enthalpies in kJ/mol, machine-learned potential, ±3 kJ/mol)

CC(=O)NCSc1cccc([Si](C)(C)C)c1C(C)C + ClCl → Cl + CC(=O)NCSc1cc(Cl)cc([Si](C)(C)C)c1C(C)C: ΔH -123.8 kJ/mol
  broken: H-C in CC(=O)NCSc1cccc([Si](C)(C)C)c1C(C)C 469.1, Cl-Cl in ClCl 242.0
  formed: H-Cl in Cl 431.1, C-Cl in CC(=O)NCSc1cc(Cl)cc([Si](C)(C)C)c1C(C)C 403.8